Enthalpies of isomers of C11H16N2 (calculated, gas phase, 298.15 K, ±1 kJ/mol)

isomer	enthalpy above the lowest of these (kJ/mol)
CN(C)/C=C\Cc1ccc(N)cc1	17.1
CN(C)/C=C/Cc1ccc(N)cc1	0.0